# Calculated tautomers (gas phase, 298.15 K, ±1.5 kJ/mol)

{"tautomer_a": "O=CC(O)CC(F)F", "tautomer_b": "O=C(CO)CC(F)F", "delta_h_a_to_b_kj_per_mol": -9.6, "delta_g_a_to_b_kj_per_mol": -10.4}
{"tautomer_a": "OC=C(O)CC(F)F", "tautomer_b": "O=C(CO)CC(F)F", "delta_h_a_to_b_kj_per_mol": -31.3, "delta_g_a_to_b_kj_per_mol": -33.0}
{"tautomer_a": "OCC(O)=CC(F)F", "tautomer_b": "O=C(CO)CC(F)F", "delta_h_a_to_b_kj_per_mol": -46.4, "delta_g_a_to_b_kj_per_mol": -46.3}
{"tautomer_a": "CN=C(O)NCOC", "tautomer_b": "CNC(=O)NCOC", "delta_h_a_to_b_kj_per_mol": -70.1, "delta_g_a_to_b_kj_per_mol": -72.6}
{"tautomer_a": "CNC(O)=NCOC", "tautomer_b": "CNC(=O)NCOC", "delta_h_a_to_b_kj_per_mol": -59.1, "delta_g_a_to_b_kj_per_mol": -61.4}
{"tautomer_a": "CSCNC=CC(C)=O", "tautomer_b": "CSCN=CCC(C)=O", "delta_h_a_to_b_kj_per_mol": 34.5, "delta_g_a_to_b_kj_per_mol": 32.4}
{"tautomer_a": "CSCN=CC=C(C)O", "tautomer_b": "CSCN=CCC(C)=O", "delta_h_a_to_b_kj_per_mol": 15.3, "delta_g_a_to_b_kj_per_mol": 10.2}
{"tautomer_a": "C=C(O)CC=NCSC", "tautomer_b": "CSCN=CCC(C)=O", "delta_h_a_to_b_kj_per_mol": -41.5, "delta_g_a_to_b_kj_per_mol": -45.7}
{"tautomer_a": "C=C(O)C=CNCSC", "tautomer_b": "CSCN=CCC(C)=O", "delta_h_a_to_b_kj_per_mol": -43.0, "delta_g_a_to_b_kj_per_mol": -46.5}
{"tautomer_a": "CC=C1C=C(C)N=N1", "tautomer_b": "C=Cc1cc(C)[nH]n1", "delta_h_a_to_b_kj_per_mol": -79.8, "delta_g_a_to_b_kj_per_mol": -80.4}
{"tautomer_a": "C=C(C)CC(C)=O", "tautomer_b": "C=C(C)C=C(C)O", "delta_h_a_to_b_kj_per_mol": 28.1, "delta_g_a_to_b_kj_per_mol": 31.7}
{"tautomer_a": "CC(=O)C=C(C)C", "tautomer_b": "C=C(C)C=C(C)O", "delta_h_a_to_b_kj_per_mol": 39.2, "delta_g_a_to_b_kj_per_mol": 44.5}
{"tautomer_a": "C=C(C)CC(=C)O", "tautomer_b": "C=C(C)C=C(C)O", "delta_h_a_to_b_kj_per_mol": -17.7, "delta_g_a_to_b_kj_per_mol": -17.3}
{"tautomer_a": "C=C(O)C=C(C)C", "tautomer_b": "C=C(C)C=C(C)O", "delta_h_a_to_b_kj_per_mol": -11.7, "delta_g_a_to_b_kj_per_mol": -9.8}
{"tautomer_a": "C=C(O)N=CS", "tautomer_b": "CC(=O)N=CS", "delta_h_a_to_b_kj_per_mol": -63.0, "delta_g_a_to_b_kj_per_mol": -66.2}
{"tautomer_a": "C=C(O)NC=S", "tautomer_b": "CC(=O)N=CS", "delta_h_a_to_b_kj_per_mol": -34.4, "delta_g_a_to_b_kj_per_mol": -39.8}
{"tautomer_a": "CC(O)=NC=S", "tautomer_b": "CC(=O)N=CS", "delta_h_a_to_b_kj_per_mol": -0.5, "delta_g_a_to_b_kj_per_mol": -3.4}